## Conformers, computed (gas phase, atoms numbered as in the SMILES, hydrogens last, ±0.4 kJ/mol)

### CN[C@]1(C)C[C@@H](C)CCN[C@]1(O)P(C)C

| conformer | shape | relative energy (kJ/mol) |
| --- | --- | --- |
| 1 | C1-N2-C3-C4 66°; N10-C11-O12-H34 -176°; N10-C11-P13-C14 62° | 0.00 |
| 2 | C1-N2-C3-C4 52°; N10-C11-O12-H34 -43°; N10-C11-P13-C14 -33° | 7.85 |
| 3 | C1-N2-C3-C4 51°; N10-C11-O12-H34 -40°; N10-C11-P13-C14 149° | 8.98 |
| 4 | C1-N2-C3-C4 56°; N10-C11-O12-H34 -41°; N10-C11-P13-C14 176° | 18.24 |

### CN[C@]1(C)C[C@@H](C)CCN[C@@]1(O)P(C)C

| conformer | shape | relative energy (kJ/mol) |
| --- | --- | --- |
| 1 | C1-N2-C3-C4 68°; N10-C11-O12-H34 -142°; N10-C11-P13-C14 -65°; hydrogen bond O12-H···N2 1.85 Å | 0.00 |
| 2 | C1-N2-C3-C4 74°; N10-C11-O12-H34 -137°; N10-C11-P13-C14 -172°; hydrogen bond O12-H···N2 1.83 Å | 4.63 |
| 3 | C1-N2-C3-C4 68°; N10-C11-O12-H34 -147°; N10-C11-P13-C14 -62°; hydrogen bond O12-H···N2 1.85 Å | 8.92 |
| 4 | C1-N2-C3-C4 -37°; N10-C11-O12-H34 -139°; N10-C11-P13-C14 -61°; hydrogen bond O12-H···N2 1.81 Å | 14.71 |
| 5 | C1-N2-C3-C4 56°; N10-C11-O12-H34 -80°; N10-C11-P13-C14 -66°; hydrogen bond O12-H···N2 2.00 Å | 18.64 |

### CO[C@H]1CO[C@@H]2[C@H]1CCCNCN2C(C)C

| conformer | shape | relative energy (kJ/mol) |
| --- | --- | --- |
| 1 | C1-O2-C3-C4 81°; C12-N13-C14-C15 -34° | 0.00 |
| 2 | C1-O2-C3-C4 -48°; C12-N13-C14-C15 -73° | 8.95 |
| 3 | C1-O2-C3-C4 169°; C12-N13-C14-C15 -63° | 11.84 |
| 4 | C1-O2-C3-C4 173°; C12-N13-C14-C15 -144° | 13.61 |
| 5 | C1-O2-C3-C4 70°; C12-N13-C14-C15 -62° | 15.68 |

### CO[C@H]1CO[C@@H]2[C@@H]1CCCNCN2C(C)C

| conformer | shape | relative energy (kJ/mol) |
| --- | --- | --- |
| 1 | C1-O2-C3-C4 75°; C12-N13-C14-C15 60° | 0.00 |
| 2 | C1-O2-C3-C4 179°; C12-N13-C14-C15 60° | 2.16 |
| 3 | C1-O2-C3-C4 179°; C12-N13-C14-C15 -74° | 5.45 |
| 4 | C1-O2-C3-C4 -71°; C12-N13-C14-C15 62° | 8.27 |
| 5 | C1-O2-C3-C4 73°; C12-N13-C14-C15 49° | 8.77 |

### C=C/N=C/C=C\c1ccc([N+](=O)[O-])cc1

| conformer | shape | relative energy (kJ/mol) |
| --- | --- | --- |
| 1 | C1-C2-N3-C4 180°; N3-C4-C5-C6 -176°; C5-C6-C7-C8 42°; C9-C10-N11-O12 0° | 0.00 |
| 2 | C1-C2-N3-C4 -179°; N3-C4-C5-C6 -17°; C5-C6-C7-C8 144°; C9-C10-N11-O12 0° | 15.83 |
| 3 | C1-C2-N3-C4 -179°; N3-C4-C5-C6 0°; C5-C6-C7-C8 -144°; C9-C10-N11-O12 2° | 16.00 |

### C=C/N=C\C=C/c1ccc([N+](=O)[O-])cc1

| conformer | shape | relative energy (kJ/mol) |
| --- | --- | --- |
| 1 | C1-C2-N3-C4 -172°; N3-C4-C5-C6 -164°; C5-C6-C7-C8 -146°; C9-C10-N11-O12 -1° | 0.00 |
| 2 | C1-C2-N3-C4 -165°; N3-C4-C5-C6 51°; C5-C6-C7-C8 36°; C9-C10-N11-O12 0° | 7.43 |